Bond dissociation enthalpies, calculated (gas phase, 298.15 K, some bonds left out, ±2 kJ/mol)

CS(=O)(=O)C1CC(CO)CCC1Cl

{"bond": "O-H", "radicals_formed": "CS(=O)(=O)C1CC(C[O])CCC1Cl + [H]", "bond_dissociation_enthalpy_kj_per_mol": 439}
{"bond": "C-H", "radicals_formed": "[CH2]S(=O)(=O)C1CC(CO)CCC1Cl + [H]", "bond_dissociation_enthalpy_kj_per_mol": 436}
{"bond": "C-H", "radicals_formed": "CS(=O)(=O)C1CC(CO)[CH]CC1Cl + [H]", "bond_dissociation_enthalpy_kj_per_mol": 418}
{"bond": "C-H", "radicals_formed": "CS(=O)(=O)C1CC(CO)C[CH]C1Cl + [H]", "bond_dissociation_enthalpy_kj_per_mol": 414}
{"bond": "C-H", "radicals_formed": "CS(=O)(=O)C1C[C](CO)CCC1Cl + [H]", "bond_dissociation_enthalpy_kj_per_mol": 411}
{"bond": "C-H", "radicals_formed": "CS(=O)(=O)C1[CH]C(CO)CCC1Cl + [H]", "bond_dissociation_enthalpy_kj_per_mol": 408}
{"bond": "C-H", "radicals_formed": "CS(=O)(=O)C1CC([CH]O)CCC1Cl + [H]", "bond_dissociation_enthalpy_kj_per_mol": 399}
{"bond": "C-O", "radicals_formed": "[CH2]C1CCC(Cl)C(S(C)(=O)=O)C1 + [OH]", "bond_dissociation_enthalpy_kj_per_mol": 395}
{"bond": "C-H", "radicals_formed": "CS(=O)(=O)C1CC(CO)CC[C]1Cl + [H]", "bond_dissociation_enthalpy_kj_per_mol": 394}
{"bond": "C-H", "radicals_formed": "CS(=O)(=O)[C]1CC(CO)CCC1Cl + [H]", "bond_dissociation_enthalpy_kj_per_mol": 391}
{"bond": "C-C", "radicals_formed": "CS(=O)(=O)C1C[CH]CCC1Cl + [CH2]O", "bond_dissociation_enthalpy_kj_per_mol": 361}
{"bond": "C-Cl", "radicals_formed": "CS(=O)(=O)C1[CH]CCC(CO)C1 + [Cl]", "bond_dissociation_enthalpy_kj_per_mol": 345}
{"bond": "C-S", "radicals_formed": "[CH3] + O=[S](=O)C1CC(CO)CCC1Cl", "bond_dissociation_enthalpy_kj_per_mol": 294}
{"bond": "C-S", "radicals_formed": "C[S](=O)=O + OCC1C[CH]C(Cl)CC1", "bond_dissociation_enthalpy_kj_per_mol": 288}

CS(=O)(=O)C1CCC(Cl)CC1N

{"bond": "C-H", "radicals_formed": "[CH2]S(=O)(=O)C1CCC(Cl)CC1N + [H]", "bond_dissociation_enthalpy_kj_per_mol": 438}
{"bond": "N-H", "radicals_formed": "CS(=O)(=O)C1CCC(Cl)CC1[NH] + [H]", "bond_dissociation_enthalpy_kj_per_mol": 422}
{"bond": "C-H", "radicals_formed": "CS(=O)(=O)C1C[CH]C(Cl)CC1N + [H]", "bond_dissociation_enthalpy_kj_per_mol": 417}
{"bond": "C-H", "radicals_formed": "CS(=O)(=O)C1CCC(Cl)[CH]C1N + [H]", "bond_dissociation_enthalpy_kj_per_mol": 415}
{"bond": "C-H", "radicals_formed": "CS(=O)(=O)C1[CH]CC(Cl)CC1N + [H]", "bond_dissociation_enthalpy_kj_per_mol": 415}
{"bond": "C-H", "radicals_formed": "CS(=O)(=O)[C]1CCC(Cl)CC1N + [H]", "bond_dissociation_enthalpy_kj_per_mol": 405}
{"bond": "C-H", "radicals_formed": "CS(=O)(=O)C1CC[C](Cl)CC1N + [H]", "bond_dissociation_enthalpy_kj_per_mol": 404}
{"bond": "C-H", "radicals_formed": "CS(=O)(=O)C1CCC(Cl)C[C]1N + [H]", "bond_dissociation_enthalpy_kj_per_mol": 381}
{"bond": "C-N", "radicals_formed": "CS(=O)(=O)C1[CH]CC(Cl)CC1 + [NH2]", "bond_dissociation_enthalpy_kj_per_mol": 360}
{"bond": "C-Cl", "radicals_formed": "CS(=O)(=O)C1CC[CH]CC1N + [Cl]", "bond_dissociation_enthalpy_kj_per_mol": 357}
{"bond": "C-S", "radicals_formed": "C[S](=O)=O + NC1[CH]CCC(Cl)C1", "bond_dissociation_enthalpy_kj_per_mol": 304}
{"bond": "C-S", "radicals_formed": "[CH3] + NC1CC(Cl)CCC1[S](=O)=O", "bond_dissociation_enthalpy_kj_per_mol": 300}

CS(=O)(=O)C1CCC(F)C(C=O)C1

{"bond": "C-F", "radicals_formed": "CS(=O)(=O)C1CC[CH]C(C=O)C1 + [F]", "bond_dissociation_enthalpy_kj_per_mol": 476}
{"bond": "C-H", "radicals_formed": "[CH2]S(=O)(=O)C1CCC(F)C(C=O)C1 + [H]", "bond_dissociation_enthalpy_kj_per_mol": 438}
{"bond": "C-H", "radicals_formed": "CS(=O)(=O)C1C[CH]C(F)C(C=O)C1 + [H]", "bond_dissociation_enthalpy_kj_per_mol": 423}
{"bond": "C-H", "radicals_formed": "CS(=O)(=O)C1[CH]CC(F)C(C=O)C1 + [H]", "bond_dissociation_enthalpy_kj_per_mol": 412}
{"bond": "C-H", "radicals_formed": "CS(=O)(=O)C1CC[C](F)C(C=O)C1 + [H]", "bond_dissociation_enthalpy_kj_per_mol": 412}
{"bond": "C-H", "radicals_formed": "CS(=O)(=O)C1[CH]C(C=O)C(F)CC1 + [H]", "bond_dissociation_enthalpy_kj_per_mol": 408}
{"bond": "C-H", "radicals_formed": "CS(=O)(=O)[C]1CCC(F)C(C=O)C1 + [H]", "bond_dissociation_enthalpy_kj_per_mol": 407}
{"bond": "C-H", "radicals_formed": "CS(=O)(=O)C1CCC(F)[C](C=O)C1 + [H]", "bond_dissociation_enthalpy_kj_per_mol": 377}
{"bond": "C-H", "radicals_formed": "CS(=O)(=O)C1CCC(F)C([C]=O)C1 + [H]", "bond_dissociation_enthalpy_kj_per_mol": 376}
{"bond": "C-C", "radicals_formed": "CS(=O)(=O)C1C[CH]C(F)CC1 + [CH]=O", "bond_dissociation_enthalpy_kj_per_mol": 349}
{"bond": "C-S", "radicals_formed": "C[S](=O)=O + O=CC1C[CH]CCC1F", "bond_dissociation_enthalpy_kj_per_mol": 302}
{"bond": "C-S", "radicals_formed": "[CH3] + O=CC1CC([S](=O)=O)CCC1F", "bond_dissociation_enthalpy_kj_per_mol": 299}

CS(=O)(=O)C1CCC(O)CC1C(=O)O

{"bond": "O-H", "radicals_formed": "CS(=O)(=O)C1CCC(O)CC1C([O])=O + [H]", "bond_dissociation_enthalpy_kj_per_mol": 464}
{"bond": "C-O", "radicals_formed": "CS(=O)(=O)C1CCC(O)CC1[C]=O + [OH]", "bond_dissociation_enthalpy_kj_per_mol": 461}
{"bond": "O-H", "radicals_formed": "CS(=O)(=O)C1CCC([O])CC1C(=O)O + [H]", "bond_dissociation_enthalpy_kj_per_mol": 445}
{"bond": "C-H", "radicals_formed": "[CH2]S(=O)(=O)C1CCC(O)CC1C(=O)O + [H]", "bond_dissociation_enthalpy_kj_per_mol": 437}
{"bond": "C-H", "radicals_formed": "CS(=O)(=O)C1CCC(O)[CH]C1C(=O)O + [H]", "bond_dissociation_enthalpy_kj_per_mol": 424}
{"bond": "C-H", "radicals_formed": "CS(=O)(=O)C1C[CH]C(O)CC1C(=O)O + [H]", "bond_dissociation_enthalpy_kj_per_mol": 418}
{"bond": "C-H", "radicals_formed": "CS(=O)(=O)C1[CH]CC(O)CC1C(=O)O + [H]", "bond_dissociation_enthalpy_kj_per_mol": 410}
{"bond": "C-H", "radicals_formed": "CS(=O)(=O)[C]1CCC(O)CC1C(=O)O + [H]", "bond_dissociation_enthalpy_kj_per_mol": 406}
{"bond": "C-O", "radicals_formed": "CS(=O)(=O)C1CC[CH]CC1C(=O)O + [OH]", "bond_dissociation_enthalpy_kj_per_mol": 401}
{"bond": "C-H", "radicals_formed": "CS(=O)(=O)C1CC[C](O)CC1C(=O)O + [H]", "bond_dissociation_enthalpy_kj_per_mol": 396}
{"bond": "C-C", "radicals_formed": "CS(=O)(=O)C1[CH]CC(O)CC1 + O=[C]O", "bond_dissociation_enthalpy_kj_per_mol": 376}
{"bond": "C-H", "radicals_formed": "CS(=O)(=O)C1CCC(O)C[C]1C(=O)O + [H]", "bond_dissociation_enthalpy_kj_per_mol": 371}
{"bond": "C-S", "radicals_formed": "[CH3] + O=C(O)C1CC(O)CCC1[S](=O)=O", "bond_dissociation_enthalpy_kj_per_mol": 296}
{"bond": "C-S", "radicals_formed": "C[S](=O)=O + O=C(O)C1[CH]CCC(O)C1", "bond_dissociation_enthalpy_kj_per_mol": 295}

CS(=O)(=O)C1CCC(O)CC1C(N)=O

{"bond": "N-H", "radicals_formed": "CS(=O)(=O)C1CCC(O)CC1C([NH])=O + [H]", "bond_dissociation_enthalpy_kj_per_mol": 475}
{"bond": "O-H", "radicals_formed": "CS(=O)(=O)C1CCC([O])CC1C(N)=O + [H]", "bond_dissociation_enthalpy_kj_per_mol": 448}
{"bond": "C-H", "radicals_formed": "[CH2]S(=O)(=O)C1CCC(O)CC1C(N)=O + [H]", "bond_dissociation_enthalpy_kj_per_mol": 438}
{"bond": "C-N", "radicals_formed": "CS(=O)(=O)C1CCC(O)CC1[C]=O + [NH2]", "bond_dissociation_enthalpy_kj_per_mol": 428}
{"bond": "C-H", "radicals_formed": "CS(=O)(=O)C1CCC(O)[CH]C1C(N)=O + [H]", "bond_dissociation_enthalpy_kj_per_mol": 426}
{"bond": "C-H", "radicals_formed": "CS(=O)(=O)C1C[CH]C(O)CC1C(N)=O + [H]", "bond_dissociation_enthalpy_kj_per_mol": 421}
{"bond": "C-H", "radicals_formed": "CS(=O)(=O)C1[CH]CC(O)CC1C(N)=O + [H]", "bond_dissociation_enthalpy_kj_per_mol": 411}
{"bond": "C-O", "radicals_formed": "CS(=O)(=O)C1CC[CH]CC1C(N)=O + [OH]", "bond_dissociation_enthalpy_kj_per_mol": 402}
{"bond": "C-H", "radicals_formed": "CS(=O)(=O)[C]1CCC(O)CC1C(N)=O + [H]", "bond_dissociation_enthalpy_kj_per_mol": 398}
{"bond": "C-H", "radicals_formed": "CS(=O)(=O)C1CC[C](O)CC1C(N)=O + [H]", "bond_dissociation_enthalpy_kj_per_mol": 398}
{"bond": "C-C", "radicals_formed": "CS(=O)(=O)C1[CH]CC(O)CC1 + N[C]=O", "bond_dissociation_enthalpy_kj_per_mol": 364}
{"bond": "C-S", "radicals_formed": "C[S](=O)=O + NC(=O)C1[CH]CCC(O)C1", "bond_dissociation_enthalpy_kj_per_mol": 310}
{"bond": "C-S", "radicals_formed": "[CH3] + NC(=O)C1CC(O)CCC1[S](=O)=O", "bond_dissociation_enthalpy_kj_per_mol": 300}

CSC1CC(C(C)(C)C)CCC1C(C)=O

{"bond": "C-H", "radicals_formed": "[CH2]C(C)(C)C1CCC(C(C)=O)C(SC)C1 + [H]", "bond_dissociation_enthalpy_kj_per_mol": 428}
{"bond": "C-H", "radicals_formed": "CSC1CC(C(C)(C)C)C[CH]C1C(C)=O + [H]", "bond_dissociation_enthalpy_kj_per_mol": 417}
{"bond": "C-H", "radicals_formed": "CSC1CC(C(C)(C)C)[CH]CC1C(C)=O + [H]", "bond_dissociation_enthalpy_kj_per_mol": 412}
{"bond": "C-H", "radicals_formed": "CSC1[CH]C(C(C)(C)C)CCC1C(C)=O + [H]", "bond_dissociation_enthalpy_kj_per_mol": 411}
{"bond": "C-H", "radicals_formed": "CSC1C[C](C(C)(C)C)CCC1C(C)=O + [H]", "bond_dissociation_enthalpy_kj_per_mol": 410}
{"bond": "C-H", "radicals_formed": "[CH2]C(=O)C1CCC(C(C)(C)C)CC1SC + [H]", "bond_dissociation_enthalpy_kj_per_mol": 402}
{"bond": "C-H", "radicals_formed": "[CH2]SC1CC(C(C)(C)C)CCC1C(C)=O + [H]", "bond_dissociation_enthalpy_kj_per_mol": 391}
{"bond": "C-H", "radicals_formed": "CS[C]1CC(C(C)(C)C)CCC1C(C)=O + [H]", "bond_dissociation_enthalpy_kj_per_mol": 389}
{"bond": "C-H", "radicals_formed": "CSC1CC(C(C)(C)C)CC[C]1C(C)=O + [H]", "bond_dissociation_enthalpy_kj_per_mol": 368}
{"bond": "C-C", "radicals_formed": "CSC1CC([C](C)C)CCC1C(C)=O + [CH3]", "bond_dissociation_enthalpy_kj_per_mol": 359}
{"bond": "C-C", "radicals_formed": "CSC1CC(C(C)(C)C)CCC1[C]=O + [CH3]", "bond_dissociation_enthalpy_kj_per_mol": 356}
{"bond": "C-C", "radicals_formed": "CSC1C[CH]CCC1C(C)=O + C[C](C)C", "bond_dissociation_enthalpy_kj_per_mol": 349}
{"bond": "C-C", "radicals_formed": "CSC1[CH]CCC(C(C)(C)C)C1 + C[C]=O", "bond_dissociation_enthalpy_kj_per_mol": 343}
{"bond": "C-S", "radicals_formed": "[CH3] + CC(=O)C1CCC(C(C)(C)C)CC1[S]", "bond_dissociation_enthalpy_kj_per_mol": 308}